Calculated bond dissociation enthalpy by substituent (gas phase, 298.15 K, machine-learned potential, ±2 kJ/mol)

substituent: molecule, product, bond dissociation enthalpy (kJ/mol)
tert-butyl: CC(C)(C)c1cccc(C2CC2)c1, CC(C)(C)c1[c]c(C2CC2)ccc1 + [H], 462.9
cyclopropyl: c1cc(C2CC2)cc(C2CC2)c1, [c]1c(C2CC2)cccc1C1CC1 + [H], 466.3
phenyl: c1ccc(-c2cccc(C3CC3)c2)cc1, [c]1c(-c2ccccc2)cccc1C1CC1 + [H], 468.3
aminomethyl: NCc1cccc(C2CC2)c1, NCc1[c]c(C2CC2)ccc1 + [H], 468.4
H: c1ccc(C2CC2)cc1, [c]1ccccc1C1CC1 + [H], 468.6
acetamido: CC(=O)Nc1cccc(C2CC2)c1, CC(=O)Nc1[c]c(C2CC2)ccc1 + [H], 470.3
acetoxy: CC(=O)Oc1cccc(C2CC2)c1, CC(=O)Oc1[c]c(C2CC2)ccc1 + [H], 471.5
methoxy: COc1cccc(C2CC2)c1, COc1[c]c(C2CC2)ccc1 + [H], 471.9
methoxycarbonyl: COC(=O)c1cccc(C2CC2)c1, COC(=O)c1[c]c(C2CC2)ccc1 + [H], 473.4
carboxy: O=C(O)c1cccc(C2CC2)c1, O=C(O)c1[c]c(C2CC2)ccc1 + [H], 474.0
methylsulfonyl: CS(=O)(=O)c1cccc(C2CC2)c1, CS(=O)(=O)c1[c]c(C2CC2)ccc1 + [H], 476.3
chloro: Clc1cccc(C2CC2)c1, Clc1[c]c(C2CC2)ccc1 + [H], 476.3